Computed geometry (gas phase, Å, at the energy minimum):

53
C19H29N2O2P
H -0.1430 -1.5293 1.1252
H -0.7512 0.4874 -2.1493
H -0.0715 1.2008 -0.7133
C -2.2154 -1.7967 -2.3498
N 0.0211 -0.0655 3.0706
H 2.0529 -1.9993 -2.5336
C 0.3213 4.3661 5.3062
H 1.5908 -0.6132 -0.5242
C 0.7677 0.8469 6.5552
C -0.6305 0.2955 1.9041
C -1.8130 -1.8202 -0.8691
H -0.0379 -0.6674 -3.8132
H -1.0067 4.7130 3.6535
C 0.2190 0.7408 4.2025
C -0.0372 5.0555 4.0146
C -1.2150 -2.4108 -3.3353
H 1.8916 -0.2120 -5.2819
O 0.5440 5.0039 6.3159
C 1.0236 -1.7524 -2.2616
H -0.0878 2.6175 3.2322
H 0.5735 -0.9771 5.4422
H -0.3607 -1.0111 -6.2831
H -1.0870 -2.6188 -0.7012
P 1.0570 -2.5002 -4.9277
H -2.4542 -0.7744 -2.6538
N -0.7609 -0.7426 1.0181
H 0.8788 2.8301 7.4024
H 0.6961 4.8238 3.2424
C 0.5261 0.1045 5.4057
H 0.6972 -2.5790 -1.6306
C 2.3375 -1.2045 -5.1877
C 0.7014 2.2312 6.5218
H -2.6795 -2.0762 -0.2582
H 1.6893 0.2656 -2.0257
C 0.3946 2.8707 5.3211
H 0.5336 -2.1845 -7.2662
C 0.1575 2.1342 4.1616
H -2.1198 0.1797 -0.1958
H -3.1434 -2.3598 -2.4595
H 2.8878 -1.4305 -6.1005
H 0.1287 -1.0516 3.2318
H -1.7179 -2.4638 -4.3033
H -0.0631 6.1264 4.1870
C -0.0290 -2.0500 -6.3424
H 1.0027 0.3351 7.4776
H -0.8987 -2.7024 -6.3889
C -0.2652 0.2453 -1.2029
C 1.0685 -0.4423 -1.4702
C -1.2735 -0.4959 -0.3249
H 3.0514 -1.1965 -4.3657
H -1.0220 -3.4463 -3.0360
C 0.1356 -1.7105 -3.5215
O -1.0652 1.4109 1.6851

Structure: CC(=O)c1cccc(NC(=O)N[C@@H]2CCC[C@H](P(C)C)CCC2)c1

23
C10H10N2O
C -1.9603 -1.2820 -3.1643
H -2.6064 -0.2110 -0.0177
O 2.3778 1.3106 4.0586
H 2.3594 2.6777 2.5201
H -1.1955 -0.7493 1.8409
C -0.5733 -1.1728 -3.1533
C 2.4510 1.5990 2.6804
C 0.0626 0.0517 0.3373
C -0.6376 -0.4034 -0.8634
N -0.4086 -0.1822 1.5860
H -3.7652 -1.0167 -2.0325
H 1.5219 0.8970 4.2111
H 1.8731 1.1473 -0.2702
N 0.3877 0.3118 2.5511
H -2.4710 -1.6229 -4.0532
C 1.3857 0.8951 1.8999
H 3.4332 1.2970 2.3133
H -0.0029 -1.4346 -4.0330
H 1.1644 -0.6787 -1.9937
C 0.0851 -0.7400 -2.0102
C -2.6868 -0.9478 -2.0272
C -2.0307 -0.5059 -0.8852
C 1.2364 0.7600 0.5051

Structure: OCc1cc(-c2ccccc2)[nH]n1